**Isomers, calculated (isolated molecules, 298.15 K)**

C6H8F2O3 (±0.9 kJ/mol)

{"isomer": "COC(=O)[C@H](O)/C=C/C(F)F", "enthalpy_above_the_lowest_of_these_kj_per_mol": 0.0}
{"isomer": "COC(=O)[C@H](O)/C=C\\C(F)F", "enthalpy_above_the_lowest_of_these_kj_per_mol": 10.6}

C6H5BrN2O2 (±2 kJ/mol)

{"isomer": "NC(=O)c1cc(Br)ncc1O", "enthalpy_above_the_lowest_of_these_kj_per_mol": 0.0}
{"isomer": "CC(=O)Oc1ccnc(Br)n1", "enthalpy_above_the_lowest_of_these_kj_per_mol": 54.6}
{"isomer": "CC(=O)Oc1cnc(Br)cn1", "enthalpy_above_the_lowest_of_these_kj_per_mol": 77.3}
{"isomer": "CC(=O)Oc1cnc(Br)nc1", "enthalpy_above_the_lowest_of_these_kj_per_mol": 81.2}
{"isomer": "COC(=O)c1nccc(Br)n1", "enthalpy_above_the_lowest_of_these_kj_per_mol": 92.3}
{"isomer": "CC(=O)Oc1ccc(Br)nn1", "enthalpy_above_the_lowest_of_these_kj_per_mol": 154.7}
{"isomer": "COC(=O)c1ccc(Br)nn1", "enthalpy_above_the_lowest_of_these_kj_per_mol": 174.6}
{"isomer": "Nc1c(Br)cccc1[N+](=O)[O-]", "enthalpy_above_the_lowest_of_these_kj_per_mol": 293.8}

C9H12O3 (±0.9 kJ/mol)

{"isomer": "O=C[C@H](/C=C\\C1CC1)CC(=O)O", "enthalpy_above_the_lowest_of_these_kj_per_mol": 0.0}
{"isomer": "O=C[C@H](/C=C/C1CC1)CC(=O)O", "enthalpy_above_the_lowest_of_these_kj_per_mol": 1.4}

C8H13NO4 (±1 kJ/mol)

{"isomer": "CC(=O)O/C=C/N(C)COC(C)=O", "enthalpy_above_the_lowest_of_these_kj_per_mol": 0.0}
{"isomer": "CC(=O)O/C=C\\N(C)COC(C)=O", "enthalpy_above_the_lowest_of_these_kj_per_mol": 2.3}

C7H13NOS (±0.8 kJ/mol)

{"isomer": "C1CC[C@H]2NCS[C@H]2OC1", "enthalpy_above_the_lowest_of_these_kj_per_mol": 0.0}
{"isomer": "C1CC[C@H]2NCS[C@@H]2OC1", "enthalpy_above_the_lowest_of_these_kj_per_mol": 13.2}

C12H13P (±2 kJ/mol)

{"isomer": "CP(C)c1ccc2ccccc2c1", "enthalpy_above_the_lowest_of_these_kj_per_mol": 0.0}
{"isomer": "1-dimethylphosphinonaphthalene (CP(C)c1cccc2ccccc12)", "enthalpy_above_the_lowest_of_these_kj_per_mol": 4.7}
{"isomer": "C#Cc1cccc(/C=C/P(C)C)c1", "enthalpy_above_the_lowest_of_these_kj_per_mol": 232.7}

C9H10N2O4 (±1 kJ/mol)

{"isomer": "O=C[C@H](Cc1conn1)[C@@H](O)C#CCO", "enthalpy_above_the_lowest_of_these_kj_per_mol": 0.0}
{"isomer": "O=C[C@H](Cc1conn1)[C@H](O)C#CCO", "enthalpy_above_the_lowest_of_these_kj_per_mol": 6.4}

C12H12N4O2S2 (±4 kJ/mol)

{"isomer": "Cc1ccc(O[C@H](SCC#N)c2nnsn2)cc1CO", "enthalpy_above_the_lowest_of_these_kj_per_mol": 0.0}
{"isomer": "CN(c1ccsc1)c1ccc2n[nH]nc2c1S(C)(=O)=O", "enthalpy_above_the_lowest_of_these_kj_per_mol": 11.2}
{"isomer": "CSc1ccc(/N=C/c2ccnnc2S(C)(=O)=O)nc1", "enthalpy_above_the_lowest_of_these_kj_per_mol": 31.9}